Vibrations, computed (gas phase, harmonic)

C=C/C=C(\C(C)=O)N(C)C, C8H13NO

Harmonic vibrations (cm^-1): 43, 76, 110, 131, 154, 178, 188, 233, 255, 308, 336, 354, 388, 417, 495, 543, 588, 674, 678, 739, 883, 912, 922, 970, 998, 1022, 1044, 1081, 1120, 1127, 1177, 1194, 1235, 1260, 1325, 1338, 1387, 1405, 1447, 1459, 1471, 1476, 1481, 1491, 1502, 1513, 1529, 1627, 1676, 1753, 2972, 2989, 3048, 3087, 3088, 3126, 3132, 3135, 3145, 3169, 3172, 3199, 3243
Zero-point energy: 515.7 kJ/mol
Entropy at 298.15 K (vibrations below 60 cm^-1 counted as 60): 442.4 J/(mol K)
Rotational constants (GHz): 1.609, 1.052, 0.723

CC(C)(C)[C@@H]1CC[C@@H](S)C1=O, C9H16OS

Harmonic vibrations (cm^-1): 26, 77, 143, 155, 206, 234, 246, 264, 274, 281, 299, 318, 340, 380, 407, 425, 501, 536, 564, 697, 715, 794, 854, 886, 900, 931, 951, 953, 964, 978, 998, 1028, 1046, 1068, 1126, 1151, 1157, 1176, 1233, 1250, 1262, 1288, 1300, 1317, 1321, 1342, 1359, 1402, 1404, 1430, 1486, 1492, 1498, 1500, 1510, 1514, 1516, 1529, 1791, 2684, 2995, 3016, 3024, 3027, 3031, 3047, 3053, 3095, 3100, 3103, 3109, 3114, 3115, 3121, 3140
Zero-point energy: 613.5 kJ/mol
Entropy at 298.15 K (vibrations below 60 cm^-1 counted as 60): 450.2 J/(mol K)
Rotational constants (GHz): 1.865, 0.594, 0.509

OB(O)c1n[nH]c2c1CCS2, C5H7BN2O2S

Harmonic vibrations (cm^-1): 64, 94, 99, 151, 251, 264, 292, 332, 438, 484, 498, 547, 559, 630, 643, 652, 664, 676, 715, 748, 868, 967, 1000, 1012, 1036, 1060, 1115, 1145, 1160, 1197, 1286, 1293, 1312, 1359, 1381, 1445, 1480, 1496, 1500, 1553, 1559, 3040, 3075, 3108, 3143, 3684, 3823, 3856
Zero-point energy: 351.4 kJ/mol
Entropy at 298.15 K (vibrations below 60 cm^-1 counted as 60): 412.8 J/(mol K)
Rotational constants (GHz): 2.110, 0.632, 0.491

ClCC1=C[C@@H]2CC[C@H]1C2, C8H11Cl

Harmonic vibrations (cm^-1): 65, 103, 207, 233, 344, 424, 471, 561, 608, 727, 730, 796, 824, 833, 861, 886, 896, 928, 947, 967, 973, 979, 1045, 1059, 1131, 1144, 1163, 1179, 1198, 1240, 1245, 1272, 1287, 1292, 1314, 1319, 1336, 1378, 1483, 1494, 1494, 1518, 1668, 3054, 3056, 3067, 3080, 3101, 3118, 3123, 3124, 3127, 3150, 3200
Zero-point energy: 453.5 kJ/mol
Entropy at 298.15 K (vibrations below 60 cm^-1 counted as 60): 369.7 J/(mol K)
Rotational constants (GHz): 3.246, 0.832, 0.815

N#Cc1ccc(-c2ccc(F)cc2)[nH]1, C11H7FN2

Harmonic vibrations (cm^-1): 43, 68, 84, 140, 171, 227, 291, 357, 392, 421, 445, 479, 509, 526, 556, 572, 632, 638, 648, 687, 731, 798, 829, 834, 855, 881, 947, 958, 977, 1003, 1033, 1062, 1090, 1115, 1179, 1243, 1266, 1271, 1307, 1324, 1335, 1406, 1448, 1474, 1508, 1559, 1617, 1641, 1664, 2273, 3183, 3197, 3218, 3219, 3256, 3271, 3667
Zero-point energy: 403.9 kJ/mol
Entropy at 298.15 K (vibrations below 60 cm^-1 counted as 60): 438.8 J/(mol K)
Rotational constants (GHz): 2.402, 0.301, 0.271